## Conformers of Clc1ccc(CC#C[C@H]2CO2)cc1, calculated (isolated molecules, atoms numbered as in the SMILES, hydrogens last, machine-learned potential, ±0.4 kJ/mol)

conformer: shape | relative energy (kJ/mol)
1: C4-C5-C6-C7 94° | 0.0
2: C4-C5-C6-C7 -92° | 0.4
3: C4-C5-C6-C7 90° | 0.5
4: C4-C5-C6-C7 -89° | 0.6